**Deprotonation enthalpies (calculated, gas phase, 298.15 K, from a machine-learned potential, ±0.03 eV)**

O=C(NCBr)c1cccc(C(F)(F)F)c1

{"ion_formed": "O=C([N-]CBr)c1cccc(C(F)(F)F)c1", "atom": "N", "deprotonation_enthalpy_ev": 14.448}

O=C(NCC(F)(F)F)c1cccc(Br)c1

{"ion_formed": "O=C([N-]CC(F)(F)F)c1cccc(Br)c1", "atom": "N", "deprotonation_enthalpy_ev": 14.592}

O=C(NCC(F)(F)F)c1cccc(C(F)(F)F)c1

{"ion_formed": "O=C([N-]CC(F)(F)F)c1cccc(C(F)(F)F)c1", "atom": "N", "deprotonation_enthalpy_ev": 14.521}

O=C(NCC(F)(F)F)c1cccc(C2CC2)c1

{"ion_formed": "O=C([N-]CC(F)(F)F)c1cccc(C2CC2)c1", "atom": "N", "deprotonation_enthalpy_ev": 14.813}

O=C(NCC(F)(F)F)c1cccc(CO)c1

{"ion_formed": "O=C([N-]CC(F)(F)F)c1cccc(CO)c1", "atom": "N", "deprotonation_enthalpy_ev": 14.698}
{"ion_formed": "O=C(NCC(F)(F)F)c1cccc(C[O-])c1", "atom": "O", "deprotonation_enthalpy_ev": 15.561}

O=C(NCC(F)(F)F)c1cccc(S)c1

{"ion_formed": "O=C(NCC(F)(F)F)c1cccc([S-])c1", "atom": "S", "deprotonation_enthalpy_ev": 14.326}
{"ion_formed": "O=C([N-]CC(F)(F)F)c1cccc(S)c1", "atom": "N", "deprotonation_enthalpy_ev": 14.675}

O=C(NCC1CC1)c1cccc(Br)c1

{"ion_formed": "O=C([N-]CC1CC1)c1cccc(Br)c1", "atom": "N", "deprotonation_enthalpy_ev": 15.021}